## Geometry and vibrations of CC#CNC(=S)NBr, C4H5BrN2S, calculated (gas phase, Å, at the energy minimum)

13
CC#CNC(=S)NBr C4H5BrN2S
C 1.01 2.91 0.39
C 0.69 1.52 0.09
C 0.39 0.38 -0.15
N 0.08 -0.90 -0.44
C -1.05 -1.51 -0.00
S -2.21 -0.82 0.92
N -1.24 -2.80 -0.48
Br 0.24 -3.90 -0.83
H 1.88 2.99 1.03
H 0.17 3.39 0.90
H 1.21 3.47 -0.52
H 0.73 -1.43 -1.00
H -1.90 -3.30 0.10

Harmonic vibrations (cm^-1): 24, 60, 66, 112, 160, 232, 248, 304, 371, 412, 446, 501, 583, 617, 753, 768, 895, 1055, 1060, 1201, 1272, 1305, 1418, 1433, 1489, 1495, 1550, 2358, 3051, 3125, 3128, 3574, 3576
Zero-point energy: 55.2 kcal/mol
Entropy at 298.15 K (vibrations below 60 cm^-1 counted as 60): 426.6 J/(mol K)
Rotational constants (GHz): 2.022, 0.509, 0.411